Geometry, computed (gas phase, Å, at the energy minimum):

NNc1ccc(/C=C\C(=O)[C@H]2CCCCNC2)cc1, C15H21N3O:

Rotational constants (GHz): 0.564, 0.226, 0.183

40
NNc1ccc(/C=C\C(=O)[C@H]2CCCCNC2)cc1 C15H21N3O
N -4.411 1.162 2.381
C 0.978 -0.104 -0.657
N 0.617 2.411 -0.937
C 3.120 0.834 -1.791
H 1.704 4.023 -1.653
O 0.722 -1.331 -2.696
H -3.444 -0.084 0.308
H 0.878 2.503 0.036
H -1.758 -1.446 -0.829
N -3.845 0.014 2.967
H 0.185 0.964 -2.340
H 4.169 0.542 -1.860
C 3.051 2.356 -1.691
C 0.126 -3.045 0.302
H 0.634 -0.304 0.358
C -1.802 -1.455 0.253
H 0.315 -4.029 0.717
H 3.484 2.659 -0.733
H 1.289 2.802 -2.837
C -2.765 -0.684 0.895
H -3.624 0.186 3.933
H 2.641 0.485 -2.710
C -0.915 -2.257 0.968
H 3.674 2.805 -2.469
H 1.481 -3.411 -1.254
H -0.859 0.946 -0.935
C -2.868 -0.708 2.286
H -3.717 1.655 1.826
H 2.710 0.733 0.313
H -2.086 -1.579 4.091
C 0.829 -2.685 -0.784
C -2.003 -1.538 3.013
H -5.157 0.874 1.763
H -0.395 -2.937 2.941
H 2.987 -0.827 -0.410
C 0.179 1.062 -1.254
C -1.055 -2.305 2.362
C 1.649 2.945 -1.815
C 0.780 -1.368 -1.481
C 2.501 0.137 -0.579

NNc1ccc(/C=N/O)c2ncnc(S)c12, C9H9N5OS:

Rotational constants (GHz): 0.791, 0.322, 0.230

25
NNc1ccc(/C=N/O)c2ncnc(S)c12 C9H9N5OS
N 2.615 -2.870 0.075
H -0.264 2.930 3.031
N -1.830 0.706 -2.521
H -3.034 2.707 -2.223
O 3.180 -3.938 -0.632
H 0.799 0.819 2.658
N -1.111 2.404 2.864
C 1.738 -2.279 -0.643
H 2.069 -1.056 1.734
H 1.511 -2.619 -1.646
C -0.453 1.076 0.945
C 0.562 0.469 1.666
N -1.195 2.113 1.492
C -1.167 -0.428 -2.831
C -1.584 1.237 -1.341
H -2.150 2.176 1.183
C 1.019 -1.123 -0.107
C -0.700 0.632 -0.395
H -1.064 1.548 3.407
C 1.288 -0.603 1.140
C 0.009 -0.501 -0.888
H -1.411 -0.861 -3.792
H 3.800 -4.303 0.003
N -0.254 -1.028 -2.117
S -2.373 2.791 -1.063